Calculated proton affinities (gas phase, 298.15 K, from a machine-learned potential, ±0.5 kcal/mol):

**C#Cc1nc(C=C)c[nH]1**

{"ion_formed": "C#Cc1[nH]cc(C=C)[nH+]1", "atom": "N", "proton_affinity_kcal_per_mol": 227.0}

**C#Cc1nc(Cl)c[nH]1**

{"ion_formed": "C#Cc1[nH]cc(Cl)[nH+]1", "atom": "N", "proton_affinity_kcal_per_mol": 219.3}

**C#Cc1nc(F)c[nH]1**

{"ion_formed": "C#Cc1[nH]cc(F)[nH+]1", "atom": "N", "proton_affinity_kcal_per_mol": 215.3}

**C#Cc1nc(N(C)C)c[nH]1**

{"ion_formed": "C#Cc1[nH]cc(N(C)C)[nH+]1", "atom": "N", "proton_affinity_kcal_per_mol": 230.6}
{"ion_formed": "C#Cc1nc([NH+](C)C)c[nH]1", "atom": "N", "proton_affinity_kcal_per_mol": 225.6}

**C#Cc1nc(NC(C)=O)c[nH]1**

{"ion_formed": "C#Cc1[nH]cc(NC(C)=O)[nH+]1", "atom": "N", "proton_affinity_kcal_per_mol": 227.9}
{"ion_formed": "C#Cc1nc(NC(C)=[OH+])c[nH]1", "atom": "O", "proton_affinity_kcal_per_mol": 223.4}

**C#Cc1nc(O)c[nH]1**

{"ion_formed": "C#Cc1[nH]cc(O)[nH+]1", "atom": "N", "proton_affinity_kcal_per_mol": 221.6}
{"ion_formed": "C#Cc1nc([OH2+])c[nH]1", "atom": "O", "proton_affinity_kcal_per_mol": 176.4}

**C#Cc1nc(S)c[nH]1**

{"ion_formed": "C#Cc1[nH]cc(S)[nH+]1", "atom": "N", "proton_affinity_kcal_per_mol": 224.2}
{"ion_formed": "C#Cc1nc([SH2+])c[nH]1", "atom": "S", "proton_affinity_kcal_per_mol": 191.5}

**C#Cc1nc([N+](=O)[O-])c[nH]1**

{"ion_formed": "C#Cc1[nH]cc([N+](=O)[O-])[nH+]1", "atom": "N", "proton_affinity_kcal_per_mol": 210.4}

**C=Cc1c[nH]c(-c2ccccc2)n1**

{"ion_formed": "C=Cc1c[nH]c(-c2ccccc2)[nH+]1", "atom": "N", "proton_affinity_kcal_per_mol": 233.2}

**C=Cc1c[nH]c(Br)n1**

{"ion_formed": "C=Cc1c[nH]c(Br)[nH+]1", "atom": "N", "proton_affinity_kcal_per_mol": 222.7}

**C=Cc1c[nH]c(C#N)n1**

{"ion_formed": "C=Cc1c[nH]c(C#N)[nH+]1", "atom": "N", "proton_affinity_kcal_per_mol": 212.7}
{"ion_formed": "C=Cc1c[nH]c(C#[NH+])n1", "atom": "N", "proton_affinity_kcal_per_mol": 189.4}

**C=Cc1c[nH]c(C(=O)OC)n1**

{"ion_formed": "C=Cc1c[nH]c(C(=O)OC)[nH+]1", "atom": "N", "proton_affinity_kcal_per_mol": 226.0}
{"ion_formed": "C=Cc1c[nH]c(C(=[OH+])OC)n1", "atom": "O", "proton_affinity_kcal_per_mol": 207.4}
{"ion_formed": "C=Cc1c[nH]c(C(=O)[OH+]C)n1", "atom": "O", "proton_affinity_kcal_per_mol": 189.8}